Reaction enthalpies from bond strengths (calculated, gas phase, 298.15 K, bond dissociation enthalpies in kcal/mol, machine-learned potential, ±0.6 kcal/mol)

COCNCc1ccccc1 + OO -> OCc1ccccc1 + COCNO; broken C-N in COCNCc1ccccc1 72.4, O-O in OO 50.1; formed C-O in OCc1ccccc1 81.3, N-O in COCNO 63.4; ΔH 122.5 - 144.7 = -22.2 kcal/mol